Conformers, calculated (gas phase, atoms numbered as in the SMILES, hydrogens last, ±0.004 eV)

**CS[C@]1(Cl)CCC[C@H](NS(=O)(=O)c2nsc(C(N)=O)n2)[C@]1(S)Cl**

| conformer | shape | relative energy (eV) |
| --- | --- | --- |
| 1 | C1-S2-C3-Cl4 150°; C7-C8-N9-S10 84°; C8-N9-S10-O11 -23°; N9-S10-C13-N14 133°; S15-C16-C17-N18 -170°; S2 on C3 equatorial; Cl4 on C3 axial; N9 on C8 equatorial; S22 on C21 equatorial; Cl23 on C21 axial | 0.000 |
| 2 | C1-S2-C3-Cl4 -47°; C7-C8-N9-S10 96°; C8-N9-S10-O11 -9°; N9-S10-C13-N14 40°; S15-C16-C17-N18 -180°; S2 on C3 equatorial; Cl4 on C3 axial; N9 on C8 equatorial; S22 on C21 equatorial; Cl23 on C21 axial | 0.051 |
| 3 | C1-S2-C3-Cl4 -43°; C7-C8-N9-S10 114°; C8-N9-S10-O11 171°; N9-S10-C13-N14 -106°; S15-C16-C17-N18 -177°; S2 on C3 equatorial; Cl4 on C3 axial; N9 on C8 equatorial; S22 on C21 equatorial; Cl23 on C21 axial | 0.095 |
| 4 | C1-S2-C3-Cl4 150°; C7-C8-N9-S10 114°; C8-N9-S10-O11 162°; N9-S10-C13-N14 -8°; S15-C16-C17-N18 -180°; S2 on C3 equatorial; Cl4 on C3 axial; N9 on C8 equatorial; S22 on C21 equatorial; Cl23 on C21 axial | 0.110 |
| 5 | C1-S2-C3-Cl4 145°; C7-C8-N9-S10 119°; C8-N9-S10-O11 161°; N9-S10-C13-N14 -7°; S15-C16-C17-N18 180°; S2 on C3 equatorial; Cl4 on C3 axial; N9 on C8 equatorial; S22 on C21 equatorial; Cl23 on C21 axial | 0.116 |

**CS[C@]1(Cl)CCC[C@H](NS(=O)(=O)c2nsc(C(N)=O)n2)[C@@]1(S)Cl**

| conformer | shape | relative energy (eV) |
| --- | --- | --- |
| 1 | C1-S2-C3-Cl4 -43°; C7-C8-N9-S10 102°; C8-N9-S10-O11 -179°; N9-S10-C13-N14 -90°; S15-C16-C17-N18 -179°; S2 on C3 equatorial; Cl4 on C3 axial; N9 on C8 equatorial; S22 on C21 axial; Cl23 on C21 equatorial | 0.000 |
| 2 | C1-S2-C3-Cl4 -52°; C7-C8-N9-S10 103°; C8-N9-S10-O11 -45°; N9-S10-C13-N14 -88°; S15-C16-C17-N18 -179°; S2 on C3 equatorial; Cl4 on C3 axial; N9 on C8 equatorial; S22 on C21 axial; Cl23 on C21 equatorial | 0.107 |
| 3 | C1-S2-C3-Cl4 57°; C7-C8-N9-S10 90°; C8-N9-S10-O11 -29°; N9-S10-C13-N14 126°; S15-C16-C17-N18 -169°; S2 on C3 equatorial; Cl4 on C3 axial; N9 on C8 equatorial; S22 on C21 axial; Cl23 on C21 equatorial | 0.110 |
| 4 | C1-S2-C3-Cl4 136°; C7-C8-N9-S10 95°; C8-N9-S10-O11 -47°; N9-S10-C13-N14 -91°; S15-C16-C17-N18 179°; S2 on C3 equatorial; Cl4 on C3 axial; N9 on C8 equatorial; S22 on C21 axial; Cl23 on C21 equatorial | 0.176 |
| 5 | C1-S2-C3-Cl4 139°; C7-C8-N9-S10 44°; C8-N9-S10-O11 -57°; N9-S10-C13-N14 17°; S15-C16-C17-N18 180°; S2 on C3 equatorial; Cl4 on C3 axial; N9 on C8 equatorial; S22 on C21 axial; Cl23 on C21 equatorial | 0.224 |

**CS[C@]1(Cl)CCC[C@@H](NS(=O)(=O)c2nsc(C(N)=O)n2)[C@]1(S)Cl**

| conformer | shape | relative energy (eV) |
| --- | --- | --- |
| 1 | C1-S2-C3-Cl4 -42°; C7-C8-N9-S10 -139°; C8-N9-S10-O11 150°; N9-S10-C13-N14 -37°; S15-C16-C17-N18 180°; S2 on C3 axial; Cl4 on C3 equatorial; N9 on C8 equatorial; S22 on C21 axial; Cl23 on C21 equatorial | 0.000 |
| 2 | C1-S2-C3-Cl4 -44°; C7-C8-N9-S10 -95°; C8-N9-S10-O11 -38°; N9-S10-C13-N14 -112°; S15-C16-C17-N18 -177°; S2 on C3 axial; Cl4 on C3 equatorial; N9 on C8 equatorial; S22 on C21 axial; Cl23 on C21 equatorial | 0.056 |
| 3 | C1-S2-C3-Cl4 148°; C7-C8-N9-S10 -83°; C8-N9-S10-O11 19°; N9-S10-C13-N14 -138°; S15-C16-C17-N18 170°; S2 on C3 equatorial; Cl4 on C3 axial; N9 on C8 axial; S22 on C21 equatorial; Cl23 on C21 axial | 0.080 |
| 4 | C1-S2-C3-Cl4 147°; C7-C8-N9-S10 -102°; C8-N9-S10-O11 174°; N9-S10-C13-N14 -93°; S15-C16-C17-N18 -180°; S2 on C3 equatorial; Cl4 on C3 axial; N9 on C8 axial; S22 on C21 equatorial; Cl23 on C21 axial | 0.080 |
| 5 | C1-S2-C3-Cl4 73°; C7-C8-N9-S10 45°; C8-N9-S10-O11 -22°; N9-S10-C13-N14 43°; S15-C16-C17-N18 179°; S2 on C3 axial; Cl4 on C3 equatorial; N9 on C8 equatorial; S22 on C21 axial; Cl23 on C21 equatorial | 0.108 |

**CS[C@]1(Cl)CS[C@]2(Br)O[C@@H](Cl)[C@H](C=O)C[C@@]23CCC[C@H]31**

| conformer | shape | relative energy (eV) |
| --- | --- | --- |
| 1 | C1-S2-C3-Cl4 172°; C10-C12-C13-O14 8° | 0.000 |
| 2 | C1-S2-C3-Cl4 56°; C10-C12-C13-O14 -95° | 0.056 |
| 3 | C1-S2-C3-Cl4 65°; C10-C12-C13-O14 -118° | 0.056 |
| 4 | C1-S2-C3-Cl4 -63°; C10-C12-C13-O14 -121°; S2 on C3 axial; Cl4 on C3 equatorial; Br8 on C7 axial; O9 on C7 equatorial; C15 on C16 axial; C17 on C16 equatorial; C19 on C20 axial; S6 on C7 axial; Br8 on C7 equatorial; Cl11 on C10 equatorial; C13 on C12 equatorial; C17 on C16 axial; C20 on C16 equatorial | 0.058 |

**CS[C@]1(Cl)CS[C@@]2(Br)O[C@H](Cl)[C@H](C=O)C[C@]23CCC[C@H]31**

| conformer | shape | relative energy (eV) |
| --- | --- | --- |
| 1 | C1-S2-C3-Cl4 -173°; C10-C12-C13-O14 -138° | 0.000 |
| 2 | C1-S2-C3-Cl4 -41°; C10-C12-C13-O14 82° | 0.061 |
| 3 | C1-S2-C3-Cl4 171°; C10-C12-C13-O14 162° | 0.134 |
| 4 | C1-S2-C3-Cl4 52°; C10-C12-C13-O14 178° | 0.147 |
| 5 | C1-S2-C3-Cl4 54°; C10-C12-C13-O14 -139° | 0.175 |

**CS[C@]1(Cl)Cc2nnc(C)nc2CCCN1**

| conformer | shape | relative energy (eV) |
| --- | --- | --- |
| 1 | C1-S2-C3-Cl4 60° | 0.000 |
| 2 | C1-S2-C3-Cl4 60° | 0.106 |
| 3 | C1-S2-C3-Cl4 -174° | 0.189 |
| 4 | C1-S2-C3-Cl4 -58° | 0.214 |
| 5 | C1-S2-C3-Cl4 -58° | 0.257 |